**Computed vibrations (gas phase, harmonic)**

COC(=O)[C@H]1C(=O)OC[C@H]1[Si](C)(C)C, C9H16O4Si

Frequencies (harmonic, cm-1): 42, 60, 70, 91, 106, 129, 141, 152, 159, 174, 179, 181, 193, 214, 221, 230, 274, 306, 348, 386, 493, 522, 604, 636, 685, 697, 703, 709, 734, 761, 767, 800, 819, 854, 868, 871, 887, 933, 967, 1021, 1057, 1068, 1101, 1183, 1186, 1220, 1228, 1236, 1263, 1290, 1291, 1292, 1299, 1313, 1341, 1406, 1457, 1461, 1464, 1470, 1474, 1478, 1481, 1498, 1506, 1525, 1794, 1846, 3012, 3026, 3027, 3030, 3064, 3069, 3107, 3108, 3110, 3112, 3115, 3124, 3136, 3138, 3154, 3185
Zero-point energy: 6.617 eV
Entropy at 298.15 K (vibrations below 60 cm^-1 counted as 60): 549.7 J/(mol K)
Rotational constants (GHz): 0.815, 0.516, 0.414

COC(=O)[C@H]1C(=O)OC[C@@H]1[Si](C)(C)C, C9H16O4Si

Frequencies (harmonic, cm-1): 23, 34, 54, 84, 105, 121, 148, 154, 164, 172, 174, 181, 191, 204, 218, 223, 246, 319, 347, 396, 464, 523, 588, 638, 679, 701, 702, 709, 710, 752, 770, 786, 812, 863, 865, 892, 916, 940, 974, 1040, 1053, 1074, 1125, 1169, 1186, 1194, 1215, 1241, 1247, 1290, 1294, 1294, 1301, 1318, 1394, 1402, 1457, 1460, 1460, 1471, 1472, 1476, 1480, 1497, 1507, 1529, 1796, 1845, 3025, 3026, 3027, 3036, 3048, 3062, 3068, 3104, 3107, 3108, 3111, 3113, 3116, 3135, 3152, 3186
Zero-point energy: 6.606 eV
Entropy at 298.15 K (vibrations below 60 cm^-1 counted as 60): 554.2 J/(mol K)
Rotational constants (GHz): 0.781, 0.488, 0.356

COC(=O)[C@H]1C(=O)OC[C@@H]1c1ccc(C#N)cc1, C13H11NO4

Frequencies (harmonic, cm-1): 27, 36, 41, 59, 90, 114, 134, 152, 156, 188, 210, 246, 260, 283, 329, 388, 408, 467, 494, 515, 537, 551, 577, 616, 658, 696, 708, 745, 766, 789, 852, 857, 868, 922, 944, 976, 981, 992, 1040, 1043, 1074, 1087, 1127, 1144, 1167, 1185, 1201, 1207, 1218, 1224, 1236, 1246, 1255, 1308, 1323, 1334, 1373, 1394, 1418, 1457, 1482, 1498, 1506, 1531, 1550, 1613, 1662, 1795, 1857, 2282, 3063, 3071, 3072, 3084, 3143, 3156, 3178, 3190, 3190, 3210, 3212
Zero-point energy: 6.015 eV
Entropy at 298.15 K (vibrations below 60 cm^-1 counted as 60): 539.4 J/(mol K)
Rotational constants (GHz): 0.751, 0.233, 0.198

COC(=O)[C@H]1C(=O)OC[C@H]1c1ccc(Cl)cc1, C12H11ClO4

Frequencies (harmonic, cm-1): 25, 42, 53, 66, 111, 139, 154, 156, 172, 222, 231, 242, 286, 327, 353, 392, 418, 474, 496, 542, 563, 623, 644, 692, 721, 731, 766, 796, 843, 850, 852, 911, 924, 967, 974, 987, 1031, 1035, 1062, 1079, 1110, 1124, 1132, 1185, 1192, 1205, 1208, 1223, 1232, 1240, 1277, 1297, 1317, 1331, 1366, 1394, 1412, 1450, 1480, 1497, 1505, 1521, 1535, 1619, 1648, 1783, 1855, 3058, 3068, 3090, 3141, 3150, 3153, 3178, 3188, 3201, 3214, 3215
Zero-point energy: 5.811 eV
Entropy at 298.15 K (vibrations below 60 cm^-1 counted as 60): 523.9 J/(mol K)
Rotational constants (GHz): 0.852, 0.242, 0.212

COC(=O)[C@H]1C(=O)OC[C@@H]1c1ccc(Cl)cc1, C12H11ClO4

Frequencies (harmonic, cm-1): 27, 36, 41, 60, 93, 124, 146, 159, 185, 209, 217, 260, 295, 323, 348, 409, 416, 473, 500, 512, 561, 612, 645, 697, 706, 726, 732, 788, 841, 845, 864, 922, 944, 966, 980, 984, 1035, 1043, 1072, 1086, 1122, 1124, 1143, 1168, 1186, 1200, 1206, 1218, 1234, 1246, 1254, 1304, 1324, 1326, 1370, 1394, 1414, 1454, 1481, 1498, 1506, 1530, 1536, 1622, 1649, 1795, 1853, 3064, 3071, 3071, 3083, 3143, 3156, 3174, 3186, 3189, 3212, 3215
Zero-point energy: 5.803 eV
Entropy at 298.15 K (vibrations below 60 cm^-1 counted as 60): 528.8 J/(mol K)
Rotational constants (GHz): 0.754, 0.218, 0.187

COC(=O)[C@H]1COC(=O)[C@H]1CN, C7H11NO4

Frequencies (harmonic, cm-1): 52, 83, 113, 153, 163, 169, 192, 231, 254, 283, 326, 345, 400, 513, 528, 610, 630, 714, 752, 789, 836, 869, 877, 951, 980, 1005, 1021, 1051, 1105, 1111, 1140, 1183, 1197, 1210, 1217, 1239, 1241, 1269, 1296, 1352, 1367, 1406, 1413, 1432, 1476, 1495, 1502, 1509, 1514, 1662, 1803, 1837, 3019, 3042, 3065, 3070, 3101, 3103, 3150, 3159, 3178, 3507, 3593
Zero-point energy: 5.136 eV
Entropy at 298.15 K (vibrations below 60 cm^-1 counted as 60): 443.4 J/(mol K)
Rotational constants (GHz): 1.518, 0.810, 0.644